Calculated electron affinities of radicals (isolated molecules, 298.15 K, from a machine-learned potential, ±0.5 kcal/mol):

radical	anion	electron affinity (kcal/mol)
[C]#CCCCC#CC	[C-]#CCCCC#CC	68.1